## Reaction energies (calculated, gas phase, 298.15 K, ±3 kJ/mol)

reaction: reaction enthalpy (kJ/mol)
N#CCC1C(=O)NC1Cl + ClCl (chlorine) -> N#CCC1C(=O)NC1(Cl)Cl + Cl (hydrogen chloride): -109.0
N#CCC1C(=O)NC1Cl + C (methane) -> CC#N (acetonitrile) + CC1C(=O)NC1Cl: -2.1
N#CCC1C(=O)NC1Cl + O (water) -> N#CCC1C(=O)NC1O + Cl (hydrogen chloride): -1.1
N#CCC1C(=O)NC1Cl + O (water) -> NC(=O)CC1C(=O)NC1Cl: -85.6
N#CCC1C(=O)NC1Cl + C (methane) -> C#N (hydrogen cyanide) + CCC1C(=O)NC1Cl: 31.6
N#CCC1C(=O)NC1Cl + ClCl (chlorine) -> N#CC(Cl)C1C(=O)NC1Cl + Cl (hydrogen chloride): -94.8
N#CCC1C(=O)NC1Cl -> N#CCC1=CNC1=O + Cl (hydrogen chloride): 133.7
NC(=O)COC(=O)C(N)F + C (methane) -> CC(=O)OCC(N)=O + NCF: 0.0
NC(=O)COC(=O)C(N)F + O (water) -> N (ammonia) + NC(F)C(=O)OCC(=O)O: 9.9
NC(=O)COC(=O)C(N)F + ClCl (chlorine) -> NC(=O)COC(=O)C(N)(F)Cl + Cl (hydrogen chloride): -122.5
NC(=O)COC(=O)C(N)F + C (methane) -> CCOC(=O)C(N)F + NC=O (formamide): 23.5
NC(=O)COC(=O)C(N)F + O (water) -> NC(=O)CO + NC(F)C(=O)O: 7.4
NC(=O)COC(=O)C(N)F + ClCl (chlorine) -> NC(=O)C(Cl)OC(=O)C(N)F + Cl (hydrogen chloride): -106.7
CS(=O)(=O)C(CF)C(=O)NCCl + ClCl (chlorine) -> O=C(NCCl)C(CF)S(=O)(=O)CCl + Cl (hydrogen chloride): -78.5
CS(=O)(=O)C(CF)C(=O)NCCl + ClCl (chlorine) -> CS(=O)(=O)C(CF)C(=O)NC(Cl)Cl + Cl (hydrogen chloride): -98.5
CS(=O)(=O)C(CF)C(=O)NCCl + O (water) -> CS(=O)(=O)C(CF)C(=O)NCO + Cl (hydrogen chloride): 9.1
CS(=O)(=O)C(CF)C(=O)NCCl + O (water) -> CS(=O)(=O)C(CF)C(=O)O + NCCl: 26.6
CS(=O)(=O)C(CF)C(=O)NCCl + C (methane) -> CCF + CS(=O)(=O)CC(=O)NCCl: 11.4
CS(=O)(=O)C(CF)C(=O)NCCl + C (methane) -> CC(=O)NCCl + CS(=O)(=O)CCF: 17.7
C1CC2CNCOC2O1 + ClCl (chlorine) -> ClC1CC2CNCOC2O1 + Cl (hydrogen chloride): -140.0
C1CC2CNCOC2O1 + ClCl (chlorine) -> ClC12CCOC1OCNC2 + Cl (hydrogen chloride): -135.0
CN(C)C(=O)CCC(=O)c1ccc(C#N)cc1 + CN (methylamine) -> CN=C(CCC(=O)N(C)C)c1ccc(C#N)cc1 + O (water): -2.9
CN(C)C(=O)CCC(=O)c1ccc(C#N)cc1 + [H][H] (hydrogen) -> CN(C)C(=O)CCC(O)c1ccc(C#N)cc1: -63.9
CN(C)C(=O)CCC(=O)c1ccc(C#N)cc1 + ClCl (chlorine) -> CN(C)C(=O)CCC(=O)c1ccc(C#N)c(Cl)c1 + Cl (hydrogen chloride): -113.8
CN(C)C(=O)CCC(=O)c1ccc(C#N)cc1 + O (water) -> CN(C)C(=O)CCC(O)(O)c1ccc(C#N)cc1: -27.8
CN(C)C(=O)CCC(=O)c1ccc(C#N)cc1 + ClCl (chlorine) -> CN(CCl)C(=O)CCC(=O)c1ccc(C#N)cc1 + Cl (hydrogen chloride): -129.9
CN(C)C(=O)CCC(=O)c1ccc(C#N)cc1 + O (water) -> CN(C)C(=O)CCC(=O)c1ccc(C(N)=O)cc1: -74.1
CN(C)C(=O)CCC(=O)c1ccc(C#N)cc1 + C#N (hydrogen cyanide) -> CN(C)C(=O)CCC(O)(C#N)c1ccc(C#N)cc1: -49.0
CN(C)C(=O)CCC(=O)c1ccc(C#N)cc1 + O[N+](=O)[O-] (nitric acid) -> CN(C)C(=O)CCC(=O)c1ccc(C#N)c([N+](=O)[O-])c1 + O (water): -99.0
C=Cc1ncccc1N(C)C + ClCl (chlorine) -> C=Cc1nccc(Cl)c1N(C)C + Cl (hydrogen chloride): -109.2
C=Cc1ncccc1N(C)C + Cl (hydrogen chloride) -> CN(C)c1cccnc1CCCl: -55.0
C=Cc1ncccc1N(C)C + C (methane) -> C=C (ethylene) + Cc1ncccc1N(C)C: 27.8
C=Cc1ncccc1N(C)C + O[N+](=O)[O-] (nitric acid) -> C=Cc1ncc([N+](=O)[O-])cc1N(C)C + O (water): -124.2
C=Cc1ncccc1N(C)C + Br (hydrogen bromide) -> CN(C)c1cccnc1CCBr: -64.9
C=Cc1ncccc1N(C)C + ClCl (chlorine) -> C=Cc1nc(Cl)ccc1N(C)C + Cl (hydrogen chloride): -129.9
C=Cc1ncccc1N(C)C + O (water) -> CN(C)c1cccnc1CCO: -41.2
C=Cc1ncccc1N(C)C + Br (hydrogen bromide) -> CC(Br)c1ncccc1N(C)C: -69.6